**Calculated isomers of C11H12O3 (isolated molecules, 298.15 K, from a machine-learned potential, ±1 kJ/mol)**

isomer	relative enthalpy (kJ/mol)
C=C/C=C(/C(=O)COC)c1ccco1	0
C=C/C=C(\C(=O)COC)c1ccco1	4